# Tautomers, calculated (gas phase, 298.15 K, machine-learned potential, ±0.5 kcal/mol)

tautomer A: tautomer B | ΔH (A to B) (kcal/mol) | ΔG (A to B) (kcal/mol) | B at equilibrium (%)
C#CC=C(O)C=CCSC: C#CCC(=O)C=CCSC | -2.5 | -2.5 | 99
O=CC1N=c2ccc(-c3ccccc3)cc2=N1: O=Cc1nc2ccc(-c3ccccc3)cc2[nH]1 | -35.5 | -35.1 | >99
O=Cc1nc2cc(-c3ccccc3)ccc2[nH]1: O=Cc1nc2ccc(-c3ccccc3)cc2[nH]1 | -0.2 | -0.3 | 61
OC=C1N=c2ccc(-c3ccccc3)cc2=N1: O=Cc1nc2ccc(-c3ccccc3)cc2[nH]1 | -23.7 | -24.0 | >99
N=C(N)C(O)OCc1ccccc1: NC(N)C(=O)OCc1ccccc1 | -8.1 | -8.4 | >99
NC(N)=C(O)OCc1ccccc1: NC(N)C(=O)OCc1ccccc1 | -22.5 | -22.5 | >99
C#CCC#CCNC(=C)O: C#CCC#CCNC(C)=O | -24.6 | -25.9 | >99
C#CCC#CCN=C(C)O: C#CCC#CCNC(C)=O | -12.6 | -13.4 | >99
CS(=O)(=O)C(=N)C(O)NC=[N+]([O-])O: CS(=O)(=O)C(N)C(=O)NC[N+](=O)[O-] | -36.0 | -35.2 | >99
CS(=O)(=O)C(N)C(=O)NC=[N+]([O-])O: CS(=O)(=O)C(N)C(=O)NC[N+](=O)[O-] | -15.5 | -14.9 | >99
CS(=O)(=O)C(=N)C(O)NC[N+](=O)[O-]: CS(=O)(=O)C(N)C(=O)NC[N+](=O)[O-] | -28.4 | -27.8 | >99
CS(=O)(=O)C(N)C(O)=NC[N+](=O)[O-]: CS(=O)(=O)C(N)C(=O)NC[N+](=O)[O-] | -16.0 | -15.6 | >99
C=CC(=N)C(O)OCC(C)=O: C=CC(N)C(=O)OCC(C)=O | -16.6 | -16.9 | >99
C=CC(N)C(=O)OCC(=C)O: C=CC(N)C(=O)OCC(C)=O | -9.9 | -10.9 | >99
C=CC(N)=C(O)OC=C(C)O: C=CC(N)C(=O)OCC(C)=O | -25.5 | -26.2 | >99
C=CC(N)=C(O)OCC(C)=O: C=CC(N)C(=O)OCC(C)=O | -18.7 | -19.4 | >99
COC(=O)C(O)=C(O)CCCl: COC(=O)C(O)C(=O)CCCl | -0.8 | -0.8 | 80
COC(O)=C(O)C(O)=CCCl: COC(=O)C(O)C(=O)CCCl | -29.5 | -29.7 | >99
COC(=O)C(O)C(O)=CCCl: COC(=O)C(O)C(=O)CCCl | -8.2 | -8.0 | >99
COC(=O)C(=O)C(O)CCCl: COC(=O)C(O)C(=O)CCCl | -4.9 | -4.7 | >99
CC1NCCC1CN=O: CC1NCCC1C=NO | -16.2 | -15.7 | >99
[O-][N+](O)=C=CC=C(O)CO: O=C(C=CC[N+](=O)[O-])CO | -44.4 | -44.3 | >99
O=C(CO)CC=C[N+](=O)[O-]: O=C(C=CC[N+](=O)[O-])CO | -1.7 | -1.2 | 89
O=[N+]([O-])CC=CC(O)=CO: O=C(C=CC[N+](=O)[O-])CO | -5.5 | -5.2 | >99
O=[N+]([O-])C=CCC(O)=CO: O=C(C=CC[N+](=O)[O-])CO | -11.2 | -10.9 | >99
CC(COC(=O)c1nnns1)N=C(O)c1nccs1: CC(COC(=O)c1nnns1)NC(=O)c1nccs1 | -14.9 | -14.3 | >99
O=NC(C(=O)O)c1cc(OC(=O)C2C=CN=C2)sn1: O=C(O)C(=NO)c1cc(OC(=O)c2cc[nH]c2)sn1 | -46.4 | -44.6 | >99
OC(=Nc1cocn1)N=c1cn[nH]c2ccccc12: O=C(Nc1cocn1)Nc1cnnc2ccccc12 | -12.0 | -12.3 | >99
O=C(N=c1cn[nH]c2ccccc12)Nc1cocn1: O=C(Nc1cocn1)Nc1cnnc2ccccc12 | 0.2 | 0.1 | 44
OC(=Nc1cnnc2ccccc12)Nc1cocn1: O=C(Nc1cocn1)Nc1cnnc2ccccc12 | -11.3 | -11.4 | >99
OC(=Nc1cocn1)Nc1cnnc2ccccc12: O=C(Nc1cocn1)Nc1cnnc2ccccc12 | -7.8 | -8.3 | >99